## Bonds broken and formed, computed (isolated molecules, 298.15 K, bond dissociation enthalpies in kcal/mol, machine-learned potential, ±0.6 kcal/mol)

COC(=O)Cc1ccncc1 + BrBr → COC(=O)CBr + Brc1ccncc1: ΔH -0.1 kcal/mol
  broken: C-C in COC(=O)Cc1ccncc1 97.7, Br-Br in BrBr 46.0
  formed: C-Br in COC(=O)CBr 62.8, C-Br in Brc1ccncc1 81.0

CC(C)CC(=O)OCOc1ccccc1 + Cl → CC(C)Cl + CC(=O)OCOc1ccccc1: ΔH 4.5 kcal/mol
  broken: C-C in CC(C)CC(=O)OCOc1ccccc1 85.5, Cl-H in Cl 103.0
  formed: C-Cl in CC(C)Cl 85.3, C-H in CC(=O)OCOc1ccccc1 98.7

O=C(CC(=O)C1Cc2ccccc2CN1)NC(F)F + ClCl → Cl + O=C(CC(=O)C1Cc2cc(Cl)ccc2CN1)NC(F)F: ΔH -28.9 kcal/mol
  broken: H-C in O=C(CC(=O)C1Cc2ccccc2CN1)NC(F)F 113.0, Cl-Cl in ClCl 57.8
  formed: H-Cl in Cl 103.0, C-Cl in O=C(CC(=O)C1Cc2cc(Cl)ccc2CN1)NC(F)F 96.7

CCOC(=O)CCl + N → NCl + CCOC(C)=O: ΔH 23.7 kcal/mol
  broken: Cl-C in CCOC(=O)CCl 76.3, N-H in N 107.2
  formed: Cl-N in NCl 61.3, C-H in CCOC(C)=O 98.5